Computed geometry and vibrations (isolated molecules, Å, at the energy minimum)

OB(O)[C@]12N[C@H]3OCCC[C@H]3[C@@H]1CCCO2, C10H18BNO4:

Harmonic vibrations (cm^-1): 66, 71, 98, 108, 156, 160, 177, 232, 264, 284, 326, 332, 348, 380, 422, 444, 476, 490, 522, 535, 574, 592, 626, 662, 664, 692, 732, 763, 814, 862, 876, 881, 895, 920, 927, 966, 990, 999, 1034, 1042, 1047, 1063, 1068, 1097, 1103, 1126, 1136, 1144, 1161, 1183, 1199, 1214, 1234, 1245, 1267, 1282, 1289, 1302, 1336, 1342, 1349, 1362, 1367, 1370, 1384, 1391, 1402, 1406, 1417, 1428, 1444, 1455, 1486, 1492, 1495, 1510, 1510, 1530, 2977, 3008, 3018, 3024, 3035, 3042, 3044, 3050, 3070, 3075, 3086, 3090, 3098, 3104, 3107, 3549, 3794, 3846
Zero-point energy: 184.5 kcal/mol
Entropy at 298.15 K (vibrations below 60 cm^-1 counted as 60): 487.6 J/(mol K)
Rotational constants (GHz): 0.916, 0.422, 0.399

34
C10H18BNO4
O 0.6116 2.7875 2.4691
B 0.4527 1.4960 2.0742
O 0.7074 0.4859 2.9522
C -0.0688 1.1958 0.5941
N -1.5213 0.9616 0.7472
C -1.8118 -0.3957 0.3488
O -2.2941 -0.3861 -0.9946
C -2.4717 -1.6985 -1.5024
C -1.1336 -2.4024 -1.6264
C -0.4687 -2.4771 -0.2557
C -0.4620 -1.1275 0.4534
C 0.4412 -0.0450 -0.1201
C 1.9578 -0.0920 -0.0651
C 2.4567 1.3618 -0.2546
C 1.4156 2.2433 -0.9449
O 0.1904 2.3640 -0.2040
H 0.4405 3.3621 1.7151
H 0.9407 0.8283 3.8184
H -2.0597 1.6316 0.2133
H -2.5867 -0.8424 0.9813
H -3.1394 -2.2669 -0.8408
H -2.9621 -1.5868 -2.4671
H -0.5120 -1.8457 -2.3302
H -1.2750 -3.4040 -2.0359
H 0.5504 -2.8604 -0.3344
H -1.0228 -3.1900 0.3612
H -0.2301 -1.2670 1.5109
H 0.1406 0.0880 -1.1636
H 2.3045 -0.4858 0.8907
H 2.3498 -0.7387 -0.8510
H 2.7005 1.8068 0.7118
H 3.3716 1.3901 -0.8469
H 1.1942 1.8518 -1.9415
H 1.7936 3.2573 -1.0625

OB(O)[C@]12N[C@H]3OCCC[C@@H]3[C@H]1CCCO2, C10H18BNO4:

Harmonic vibrations (cm^-1): 39, 61, 95, 111, 156, 183, 214, 234, 262, 303, 321, 348, 357, 381, 446, 464, 496, 523, 527, 545, 568, 570, 613, 684, 701, 711, 739, 796, 818, 858, 873, 882, 906, 932, 954, 976, 992, 1011, 1031, 1050, 1066, 1076, 1083, 1092, 1104, 1122, 1141, 1156, 1158, 1172, 1189, 1214, 1238, 1250, 1258, 1284, 1306, 1309, 1325, 1340, 1350, 1364, 1374, 1377, 1380, 1398, 1406, 1420, 1429, 1439, 1455, 1480, 1484, 1491, 1500, 1507, 1508, 1528, 2899, 2983, 3021, 3026, 3038, 3041, 3046, 3048, 3054, 3076, 3078, 3090, 3093, 3116, 3119, 3563, 3780, 3855
Zero-point energy: 185.0 kcal/mol
Entropy at 298.15 K (vibrations below 60 cm^-1 counted as 60): 485.3 J/(mol K)
Rotational constants (GHz): 0.830, 0.434, 0.358

34
C10H18BNO4
O -0.0195 3.2150 1.1967
B -0.5847 2.1706 1.8626
O -1.4082 2.3838 2.9169
C -0.2609 0.6945 1.3629
N 1.1663 0.4231 1.1738
C 1.4301 0.3837 -0.2398
O 2.6126 -0.3140 -0.5490
C 2.7812 -0.2939 -1.9635
C 1.6069 -0.9251 -2.7079
C 0.2687 -0.2909 -2.3092
C 0.2068 -0.3104 -0.7949
C -0.9080 0.3925 -0.0359
C -2.1961 -0.3972 0.1412
C -1.9572 -1.7067 0.9014
C -0.8990 -1.5119 1.9950
O -0.8196 -0.1468 2.3822
H -0.2817 4.0604 1.5676
H -1.6650 1.5250 3.2729
H 1.7594 1.0792 1.6604
H 1.5131 1.3942 -0.6801
H 3.7028 -0.8352 -2.1629
H 2.9125 0.7442 -2.2954
H 1.5796 -1.9916 -2.4749
H 1.7822 -0.8284 -3.7807
H 0.2175 0.7415 -2.6683
H -0.5625 -0.8351 -2.7602
H 0.2824 -1.3487 -0.4601
H -1.1210 1.3435 -0.5328
H -2.9041 0.2183 0.6988
H -2.6517 -0.5990 -0.8294
H -1.6264 -2.4901 0.2176
H -2.8974 -2.0443 1.3366
H -1.1482 -2.0661 2.8965
H 0.0890 -1.8341 1.6619

OB(O)[C@]12N[C@@H]3OCCC[C@H]3[C@H]1CCCO2, C10H18BNO4:

Harmonic vibrations (cm^-1): 28, 60, 110, 120, 161, 186, 215, 230, 305, 308, 320, 339, 351, 398, 428, 450, 471, 497, 525, 530, 563, 577, 646, 659, 686, 692, 715, 798, 831, 862, 875, 899, 914, 927, 937, 968, 973, 1014, 1033, 1046, 1055, 1065, 1079, 1102, 1114, 1130, 1143, 1158, 1171, 1175, 1208, 1218, 1225, 1246, 1252, 1283, 1304, 1312, 1322, 1341, 1355, 1374, 1377, 1379, 1387, 1400, 1403, 1405, 1430, 1435, 1453, 1475, 1485, 1485, 1497, 1502, 1509, 1515, 2933, 2987, 3020, 3027, 3035, 3036, 3038, 3041, 3057, 3078, 3080, 3089, 3091, 3108, 3117, 3555, 3777, 3846
Zero-point energy: 184.9 kcal/mol
Entropy at 298.15 K (vibrations below 60 cm^-1 counted as 60): 483.4 J/(mol K)
Rotational constants (GHz): 0.807, 0.449, 0.360

34
C10H18BNO4
O -1.4246 -0.8550 -3.5387
B -1.3840 -0.2377 -2.3335
O -2.1105 0.8943 -2.1236
C -0.4879 -0.8350 -1.1488
N -1.2238 -1.0525 0.1085
C -0.7946 -0.0610 1.0758
O -1.8712 0.5072 1.7799
C -1.3342 1.3989 2.7548
C -0.4568 2.4956 2.1508
C 0.6505 1.9297 1.2498
C -0.0467 0.9947 0.2808
C 0.6732 0.1363 -0.7526
C 1.9027 -0.5759 -0.1757
C 2.2374 -1.8539 -0.9296
C 0.9994 -2.7227 -0.9700
O -0.0247 -2.0701 -1.7035
H -0.8794 -1.6490 -3.4849
H -2.6063 1.1427 -2.9075
H -2.2270 -1.0033 -0.0039
H -0.1291 -0.5277 1.8187
H -2.1891 1.8299 3.2697
H -0.7508 0.8183 3.4805
H -0.0372 3.0857 2.9678
H -1.0882 3.1597 1.5573
H 1.3833 1.3845 1.8513
H 1.1789 2.7373 0.7415
H -0.8220 1.5611 -0.2413
H 0.9780 0.7121 -1.6298
H 2.7453 0.1176 -0.1762
H 1.7195 -0.8421 0.8679
H 3.0552 -2.3847 -0.4397
H 2.5477 -1.6331 -1.9534
H 1.1752 -3.6649 -1.4847
H 0.6418 -2.9370 0.0424

CC(=O)Oc1ccc([C@H]2CO2)o1, C8H8O4:

Harmonic vibrations (cm^-1): 33, 62, 74, 96, 111, 149, 190, 306, 345, 370, 433, 458, 584, 590, 642, 675, 711, 759, 802, 830, 856, 895, 914, 982, 990, 1023, 1038, 1058, 1071, 1102, 1164, 1170, 1221, 1254, 1261, 1282, 1308, 1400, 1412, 1430, 1481, 1487, 1525, 1613, 1668, 1830, 3068, 3115, 3144, 3157, 3186, 3214, 3262, 3319
Zero-point energy: 94.5 kcal/mol
Entropy at 298.15 K (vibrations below 60 cm^-1 counted as 60): 443.3 J/(mol K)
Rotational constants (GHz): 2.589, 0.473, 0.412

20
C8H8O4
C 1.8510 3.0396 1.8171
C 0.6724 2.5697 1.0249
O -0.2509 3.2332 0.6535
O 0.7999 1.2329 0.7657
C -0.1623 0.5942 0.0559
C -1.3144 0.9292 -0.5742
C -1.7970 -0.3092 -1.1176
C -0.9056 -1.2693 -0.7752
C -0.8548 -2.7082 -1.0317
C 0.3695 -3.4894 -0.8572
O -0.6867 -3.5731 0.1011
O 0.1172 -0.7188 -0.0486
H 1.9635 2.4302 2.7106
H 2.7550 2.9258 1.2220
H 1.7087 4.0805 2.0825
H -1.7512 1.9051 -0.6359
H -2.6986 -0.4591 -1.6849
H -1.5944 -3.0495 -1.7457
H 1.2601 -2.9849 -0.5065
H 0.5186 -4.3788 -1.4558

COC/C(O)=C/C(C)=O, C6H10O3:

Harmonic vibrations (cm^-1): 64, 71, 86, 125, 125, 177, 232, 264, 327, 376, 471, 544, 546, 639, 677, 814, 924, 946, 957, 1011, 1031, 1040, 1052, 1165, 1189, 1192, 1245, 1262, 1271, 1382, 1397, 1426, 1470, 1478, 1485, 1488, 1501, 1502, 1520, 1663, 1704, 2986, 3002, 3020, 3048, 3060, 3119, 3149, 3166, 3184, 3244
Zero-point energy: 98.4 kcal/mol
Entropy at 298.15 K (vibrations below 60 cm^-1 counted as 60): 419.8 J/(mol K)
Rotational constants (GHz): 3.336, 0.826, 0.670

19
C6H10O3
C 2.9524 -0.1503 1.5909
O 1.7925 -0.0996 0.7903
C 0.6478 0.1172 1.5671
C -0.5696 0.1598 0.7018
O -1.6716 0.3849 1.4048
C -0.5616 -0.0130 -0.6430
C -1.8007 0.0421 -1.3863
C -1.7404 -0.1551 -2.8744
O -2.8884 0.2441 -0.8291
H 3.7944 -0.3111 0.9253
H 3.0958 0.7872 2.1357
H 2.8981 -0.9714 2.3112
H 0.7122 1.0645 2.1165
H 0.5127 -0.6801 2.3086
H -2.4111 0.3880 0.7410
H 0.3760 -0.1916 -1.1419
H -1.0953 0.6008 -3.3216
H -2.7378 -0.0881 -3.2963
H -1.3053 -1.1283 -3.1007